**Bonds broken and formed, calculated (gas phase, 298.15 K, bond dissociation enthalpies in kJ/mol, ±2 kJ/mol)**

CSc1nc(C(N)=O)c[nH]1 + methane, C → acetamide, CC(N)=O + CSc1ncc[nH]1
Broken: C-C in CSc1nc(C(N)=O)c[nH]1 463, C-H in methane, C 438
Formed: C-C in acetamide, CC(N)=O 367, C-H in CSc1ncc[nH]1 492
ΔH = 901 - 859 = 42 kJ/mol